Geometry and vibrations, computed (gas phase, Å, at the energy minimum):

Cc1ccccc1Br, C7H7Br

15
Cc1ccccc1Br
C -0.183 -1.798 0.291
C 0.488 -1.450 1.457
C -0.137 0.526 -0.451
C -0.464 1.587 -1.457
H -0.010 1.364 -2.422
H -0.103 2.555 -1.117
H -1.540 1.653 -1.618
H 0.818 1.872 0.904
C -0.483 -0.813 -0.640
Br -1.396 -1.330 -2.217
H 1.372 0.152 2.579
H -0.471 -2.821 0.100
C 0.849 -0.127 1.676
C 0.536 0.842 0.730
H 0.724 -2.212 2.186

Frequencies (harmonic, cm-1): 140, 157, 210, 232, 301, 413, 438, 511, 547, 670, 711, 760, 812, 874, 959, 998, 1011, 1052, 1064, 1066, 1151, 1176, 1238, 1304, 1310, 1421, 1465, 1488, 1501, 1513, 1617, 1643, 3044, 3110, 3134, 3179, 3193, 3205, 3215
Zero-point energy: 74.1 kcal/mol
Entropy at 298.15 K (vibrations below 60 cm^-1 counted as 60): 361.6 J/(mol K)
Rotational constants (GHz): 2.785, 0.995, 0.736

Cc1ccccc1C#N, C8H7N

16
Cc1ccccc1C#N
C 1.810 1.148 0.126
H 2.633 0.498 -0.168
H -2.928 -1.336 -0.578
C -1.694 0.337 -1.123
C -0.472 0.977 -0.941
H 1.961 1.402 1.175
H 1.863 2.061 -0.462
H -0.259 1.891 -1.479
C -1.980 -0.838 -0.438
C 0.490 0.465 -0.075
N 1.939 -1.713 2.240
H -2.421 0.757 -1.803
C 1.150 -1.278 1.511
C 0.184 -0.721 0.608
H -1.238 -2.282 0.974
C -1.039 -1.369 0.431

Frequencies (harmonic, cm-1): 89, 132, 143, 214, 338, 388, 454, 462, 546, 571, 598, 727, 731, 773, 830, 888, 970, 1007, 1012, 1063, 1066, 1131, 1179, 1206, 1245, 1311, 1320, 1424, 1476, 1492, 1504, 1526, 1622, 1652, 2276, 3045, 3111, 3139, 3184, 3196, 3204, 3217
Zero-point energy: 79.3 kcal/mol
Entropy at 298.15 K (vibrations below 60 cm^-1 counted as 60): 365.6 J/(mol K)
Rotational constants (GHz): 2.920, 1.506, 1.000

Cc1ccccc1C1CC1, C10H12

22
Cc1ccccc1C1CC1
H -0.595 2.173 1.058
C -1.153 -2.083 -1.102
C 2.550 0.328 -0.737
H 2.361 -0.136 -1.693
C 1.448 0.312 0.279
C -2.304 -1.620 -0.482
C 0.063 -1.454 -0.854
C 1.799 1.595 -0.432
H 1.102 1.945 -1.179
H 0.963 -1.825 -1.326
H 1.769 0.269 1.313
H 2.300 2.367 0.131
C -0.962 1.282 1.570
C 0.148 -0.360 0.005
C -1.018 0.107 0.636
H -3.124 -0.169 0.869
H 3.566 0.241 -0.384
C -2.228 -0.532 0.382
H -1.949 1.498 1.974
H -1.195 -2.932 -1.770
H -3.255 -2.101 -0.663
H -0.286 1.095 2.405

Frequencies (harmonic, cm-1): 58, 119, 142, 185, 212, 313, 341, 449, 474, 486, 556, 588, 718, 738, 763, 800, 818, 838, 884, 919, 943, 962, 998, 1009, 1051, 1057, 1063, 1081, 1092, 1131, 1133, 1176, 1199, 1206, 1225, 1260, 1315, 1321, 1404, 1418, 1472, 1480, 1490, 1502, 1514, 1534, 1625, 1656, 3035, 3096, 3126, 3141, 3143, 3153, 3171, 3181, 3192, 3205, 3230, 3244
Zero-point energy: 119.6 kcal/mol
Entropy at 298.15 K (vibrations below 60 cm^-1 counted as 60): 390.4 J/(mol K)
Rotational constants (GHz): 2.311, 1.129, 0.802

Cc1ccccc1Cc1ccccc1, C14H14

28
Cc1ccccc1Cc1ccccc1
H 4.364 0.283 -1.577
H 2.425 -1.219 -1.824
H -0.142 1.820 -0.258
C -2.445 0.074 -0.536
C -3.442 0.258 0.417
H -4.010 -0.077 2.460
C 3.380 0.627 -1.293
C 0.843 1.486 -0.557
H 4.056 2.568 -0.669
C 1.005 0.200 -1.072
C -1.055 -1.054 1.083
H -1.909 -1.236 3.035
C -3.246 -0.213 1.707
C 3.207 1.909 -0.782
H -0.620 -0.525 -2.248
C 0.213 -1.768 1.459
H 0.182 -1.751 -1.293
H 1.793 3.328 -0.014
C 2.285 -0.219 -1.433
H 1.088 -1.141 1.285
H -4.359 0.764 0.151
C -0.181 -0.722 -1.268
H 0.195 -2.050 2.510
H 0.342 -2.676 0.868
C 1.936 2.334 -0.415
C -1.253 -0.573 -0.221
C -2.060 -0.865 2.029
H -2.593 0.439 -1.545

Frequencies (harmonic, cm-1): 24, 41, 64, 140, 168, 202, 256, 293, 318, 403, 410, 446, 467, 506, 528, 588, 623, 633, 708, 732, 736, 755, 778, 826, 859, 860, 884, 909, 954, 961, 989, 997, 1005, 1010, 1018, 1050, 1062, 1068, 1101, 1132, 1172, 1175, 1198, 1201, 1211, 1223, 1252, 1298, 1320, 1337, 1345, 1371, 1418, 1475, 1485, 1489, 1494, 1506, 1531, 1532, 1627, 1632, 1652, 1656, 3032, 3035, 3076, 3095, 3126, 3167, 3168, 3172, 3177, 3187, 3190, 3194, 3205, 3206
Zero-point energy: 148.9 kcal/mol
Entropy at 298.15 K (vibrations below 60 cm^-1 counted as 60): 450.9 J/(mol K)
Rotational constants (GHz): 1.533, 0.415, 0.392